**Electron affinities of radicals (calculated, gas phase, 298.15 K, ±0.5 kcal/mol)**

| radical | anion | electron affinity (kcal/mol) |
| --- | --- | --- |
| [CH2]C(=O)OCOC(=O)CC(N)=O | [CH2-]C(=O)OCOC(=O)CC(N)=O | 63.5 |
| CC(=O)OCOC(=O)[CH]C(N)=O | CC(=O)OCOC(=O)[CH-]C(N)=O | 69.1 |
| CC(=O)OCOC(=O)CC([NH])=O | CC(=O)OCOC(=O)CC([NH-])=O | 75.0 |